**Enthalpies of homolysis, computed (gas phase, 298.15 K, some bonds left out, from a machine-learned potential, ±2 kJ/mol)**

NCCC1CO1:

bond: radicals formed; enthalpy of homolysis (kJ/mol)
C-N: [NH2] + [CH2]CC1CO1; 360
C-C: [CH2]N + [CH2]C1CO1; 336
C-C: [CH2]CN + [CH]1CO1; 404
N-H: [NH]CCC1CO1 + [H]; 416
C-H: N[CH]CC1CO1 + [H]; 379
C-H: NC[CH]C1CO1 + [H]; 405
C-H: NCC[C]1CO1 + [H]; 428
C-H: NCCC1[CH]O1 + [H]; 433

NCc1nccc(CO)n1:

C-N: [NH2] + [CH2]c1nccc(CO)n1; 319
C-C: [CH2]N + OCc1ccn[c]n1; 399
C-C: NCc1n[c]ccn1 + [CH2]O; 407
C-O: [CH2]c1ccnc(CN)n1 + [OH]; 356
N-H: [NH]Cc1nccc(CO)n1 + [H]; 419
C-H: N[CH]c1nccc(CO)n1 + [H]; 320
C-H: NCc1n[c]cc(CO)n1 + [H]; 449
C-H: NCc1nc[c]c(CO)n1 + [H]; 480
C-H: NCc1nccc([CH]O)n1 + [H]; 331
O-H: NCc1nccc(C[O])n1 + [H]; 446

O=[N+]([O-])c1cccc(CCC(F)(F)F)c1:

C-C: O=[N+]([O-])c1c[c]ccc1 + [CH2]CC(F)(F)F; 435
C-C: [CH2]c1cccc([N+](=O)[O-])c1 + [CH2]C(F)(F)F; 338
C-C: [CH2]Cc1cccc([N+](=O)[O-])c1 + F[C](F)F; 423
C-F: O=[N+]([O-])c1cccc(CC[C](F)F)c1 + [F]; 533
C-H: O=[N+]([O-])c1[c]ccc(CCC(F)(F)F)c1 + [H]; 485
C-H: O=[N+]([O-])c1c[c]cc(CCC(F)(F)F)c1 + [H]; 475
C-H: O=[N+]([O-])c1cc[c]c(CCC(F)(F)F)c1 + [H]; 474
C-H: O=[N+]([O-])c1cccc([CH]CC(F)(F)F)c1 + [H]; 373
C-H: O=[N+]([O-])c1cccc(C[CH]C(F)(F)F)c1 + [H]; 431
C-H: O=[N+]([O-])c1[c]c(CCC(F)(F)F)ccc1 + [H]; 483
C-N: O=[N+][O-] + FC(F)(F)CCc1c[c]ccc1; 306

COOC(C)CCC(N)=O:

C-O: [CH3] + CC(CCC(N)=O)O[O]; 276
O-O: C[O] + CC([O])CCC(N)=O; 161
C-O: CO[O] + C[CH]CCC(N)=O; 299
C-C: [CH2]C(C)OOC + [CH2]C(N)=O; 370
C-C: [CH2]CC(C)OOC + N[C]=O; 370
C-N: COOC(C)CC[C]=O + [NH2]; 414
C-H: [CH2]C(CCC(N)=O)OOC + [H]; 430
C-H: COOC(C)[CH]CC(N)=O + [H]; 417
C-H: COOC(C)C[CH]C(N)=O + [H]; 397
N-H: COOC(C)CCC([NH])=O + [H]; 469

C#CCC(=C)C=Cc1ccco1:

C-C: [C]#C + [CH2]C(=C)C=Cc1ccco1; 475
C-C: C#C[CH2] + C=[C]C=Cc1ccco1; 312
C-C: C#CC[C]=C + [CH]=Cc1ccco1; 492
C-C: [CH]=CC(=C)CC#C + [c]1ccco1; 533
C-H: [C]#CCC(=C)C=Cc1ccco1 + [H]; 558
C-H: C#C[CH]C(=C)C=Cc1ccco1 + [H]; 342
C-H: [CH]=C(C=Cc1ccco1)CC#C + [H]; 473
C-H: C#CCC(=C)[C]=Cc1ccco1 + [H]; 444
C-H: C#CCC(=C)C=[C]c1ccco1 + [H]; 454
C-H: C#CCC(=C)C=Cc1[c]cco1 + [H]; 502
C-H: C#CCC(=C)C=Cc1c[c]co1 + [H]; 502
C-H: C#CCC(=C)C=Cc1cc[c]o1 + [H]; 501

NS(=O)(=O)c1cc([N+](=O)[O-])cc([N+](=O)[O-])c1:

N-S: [NH2] + O=[N+]([O-])c1cc([N+](=O)[O-])cc([S](=O)=O)c1; 329
C-S: N[S](=O)=O + O=[N+]([O-])c1c[c]cc([N+](=O)[O-])c1; 345
N-H: [NH]S(=O)(=O)c1cc([N+](=O)[O-])cc([N+](=O)[O-])c1 + [H]; 449
C-H: NS(=O)(=O)c1[c]c([N+](=O)[O-])cc([N+](=O)[O-])c1 + [H]; 493
C-H: NS(=O)(=O)c1cc([N+](=O)[O-])[c]c([N+](=O)[O-])c1 + [H]; 498

CCCNC(=O)c1cccc(C(C)C)c1:

C-C: [CH3] + [CH2]CNC(=O)c1cccc(C(C)C)c1; 378
C-C: [CH2]C + [CH2]NC(=O)c1cccc(C(C)C)c1; 345
C-N: [CH2]CC + CC(C)c1cccc(C([NH])=O)c1; 396
C-N: CCC[NH] + CC(C)c1cccc([C]=O)c1; 402
C-C: CCCN[C]=O + CC(C)c1c[c]ccc1; 423
C-C: CCCNC(=O)c1c[c]ccc1 + C[CH]C; 423
C-C: C[CH]c1cccc(C(=O)NCCC)c1 + [CH3]; 322
C-H: [CH2]CCNC(=O)c1cccc(C(C)C)c1 + [H]; 424
C-H: C[CH]CNC(=O)c1cccc(C(C)C)c1 + [H]; 415
C-H: CC[CH]NC(=O)c1cccc(C(C)C)c1 + [H]; 389
N-H: CCC[N]C(=O)c1cccc(C(C)C)c1 + [H]; 442
C-H: CCCNC(=O)c1[c]ccc(C(C)C)c1 + [H]; 464
C-H: CCCNC(=O)c1c[c]cc(C(C)C)c1 + [H]; 471
C-H: CCCNC(=O)c1cc[c]c(C(C)C)c1 + [H]; 469
C-H: CCCNC(=O)c1cccc([C](C)C)c1 + [H]; 364
C-H: [CH2]C(C)c1cccc(C(=O)NCCC)c1 + [H]; 425
C-H: CCCNC(=O)c1[c]c(C(C)C)ccc1 + [H]; 461